**Enthalpies of isomers (calculated, gas phase, 298.15 K)**

**C8H12N4OS (±0.6 kcal/mol)**

{"isomer": "C=CONc1nc(C(C)C)nnc1S", "relative_enthalpy_kcal_per_mol": 85.3}
{"isomer": "CO[C@@H]1S[C@@H]2CCN[C@@H]2c2n[nH]nc21", "relative_enthalpy_kcal_per_mol": 46.2}
{"isomer": "O=C(NC1CCCCC1)c1nnsn1", "relative_enthalpy_kcal_per_mol": 15.6}
{"isomer": "O=C(Nc1ncn[nH]1)C1CCSCC1", "relative_enthalpy_kcal_per_mol": 0.0}

**C6H7FOS (±0.4 kcal/mol)**

{"isomer": "FCSCc1ccco1", "relative_enthalpy_kcal_per_mol": 5.0}
{"isomer": "CSc1ccc(CF)o1", "relative_enthalpy_kcal_per_mol": 4.8}
{"isomer": "F[C@@H](CS)c1ccco1", "relative_enthalpy_kcal_per_mol": 1.4}
{"isomer": "C=C/C=C(\\SC)C(=O)F", "relative_enthalpy_kcal_per_mol": 0.0}

**C8H15NOS (±0.2 kcal/mol)**

{"isomer": "C1N[C@@H]2CCSCC[C@H]2CO1", "relative_enthalpy_kcal_per_mol": 2.0}
{"isomer": "C1N[C@@H]2CCSCC[C@@H]2CO1", "relative_enthalpy_kcal_per_mol": 0.0}

**C12H17ClFN3O2 (±0.3 kcal/mol)**

{"isomer": "COC(=O)[C@@]1(C)[C@@H](Cl)CCN(C#N)[C@@H]2CNC[C@@]21F", "relative_enthalpy_kcal_per_mol": 1.7}
{"isomer": "COC(=O)[C@@]1(C)[C@@H](Cl)CCN(C#N)[C@H]2CNC[C@@]21F", "relative_enthalpy_kcal_per_mol": 1.7}
{"isomer": "COC(=O)[C@@]1(C)[C@H](Cl)CCN(C#N)[C@@H]2CNC[C@@]21F", "relative_enthalpy_kcal_per_mol": 0.7}
{"isomer": "COC(=O)[C@@]1(C)[C@@H](Cl)CCN(C#N)[C@H]2CNC[C@]21F", "relative_enthalpy_kcal_per_mol": 0.0}

**C11H16N2 (±0.2 kcal/mol)**

{"isomer": "NC[C@@H]1CC[C@@H](c2ccncc2)C1", "relative_enthalpy_kcal_per_mol": 0.3}
{"isomer": "NC[C@@H]1CC[C@H](c2ccncc2)C1", "relative_enthalpy_kcal_per_mol": 0.0}

**C7H12O4S (±0.2 kcal/mol)**

{"isomer": "CC(=O)CCO/C=C\\S(C)(=O)=O", "relative_enthalpy_kcal_per_mol": 1.3}
{"isomer": "CC(=O)CCO/C=C/S(C)(=O)=O", "relative_enthalpy_kcal_per_mol": 0.0}

**CH2BrNO (±0.14 kcal/mol)**

{"isomer": "O/N=C/Br", "relative_enthalpy_kcal_per_mol": 2.8}
{"isomer": "O/N=C\\Br", "relative_enthalpy_kcal_per_mol": 0.0}

**C9H10N4O (±0.6 kcal/mol)**

{"isomer": "C=C(CCO)C(=C)n1nncc1C#N", "relative_enthalpy_kcal_per_mol": 89.2}
{"isomer": "CNc1cnn(/C=N/c2ccoc2)c1", "relative_enthalpy_kcal_per_mol": 76.0}
{"isomer": "NNc1cccc2c(CO)nncc12", "relative_enthalpy_kcal_per_mol": 70.9}
{"isomer": "CC/C(=C\\c1cocn1)c1c[nH]nn1", "relative_enthalpy_kcal_per_mol": 66.4}
{"isomer": "Cc1ccnc2nc(CCO)nnc12", "relative_enthalpy_kcal_per_mol": 48.6}
{"isomer": "CC(=O)c1ccc2[nH]cnc2c1NN", "relative_enthalpy_kcal_per_mol": 34.3}
{"isomer": "C=Cn1cnc2c(N)nc(CO)cc21", "relative_enthalpy_kcal_per_mol": 29.3}
{"isomer": "NC(=O)c1c[nH]c2c(N)ccc(N)c12", "relative_enthalpy_kcal_per_mol": 0.0}